**Computed bonds broken and formed (gas phase, 298.15 K, bond dissociation enthalpies in kJ/mol, ±2 kJ/mol)**

BrCC#CCC1CC1 + CCl → CCC#CCBr + ClC1CC1: ΔH 3.0 kJ/mol
  broken: C-C in BrCC#CCC1CC1 364.8, C-Cl in CCl 349.7
  formed: C-C in CCC#CCBr 327.7, C-Cl in ClC1CC1 383.8